Geometry and vibrations (calculated, gas phase, Å, at the energy minimum)

**O=CC[C@@H](CC(=O)O)CC(F)(F)F, C7H9F3O3**

22
O=CC[C@@H](CC(=O)O)CC(F)(F)F
O 0.9039 2.6974 1.3688
H -1.0913 0.6732 -3.5562
O 0.8342 0.4197 -3.0563
H -1.5442 -0.9654 -1.7314
C 0.1104 1.7540 0.8319
C -0.9171 -0.0992 -1.4935
H -1.0120 -2.1543 0.2460
H 0.3243 3.3030 1.8481
C 0.3600 -1.7329 1.7641
H -1.3439 -0.6723 1.1441
H 0.8590 -1.1166 -0.9218
C 0.1270 -0.4648 -0.4427
C 0.9092 0.7565 0.0423
C -0.5585 -1.2594 0.6716
F -0.2500 -2.6237 2.5541
H -1.6031 0.6654 -1.1211
F 0.7716 -0.7305 2.5570
C -0.3451 0.3710 -2.8003
H 1.7612 0.4624 0.6526
H 1.3288 1.2804 -0.8172
F 1.4624 -2.3228 1.2808
O -1.0870 1.7589 0.9792

Frequencies (harmonic, cm-1): 34, 44, 55, 68, 120, 135, 182, 202, 223, 255, 307, 362, 377, 443, 505, 527, 546, 555, 650, 664, 669, 721, 744, 838, 850, 891, 930, 938, 992, 1043, 1101, 1125, 1151, 1179, 1199, 1230, 1266, 1286, 1300, 1322, 1333, 1394, 1400, 1418, 1430, 1441, 1460, 1479, 1492, 1778, 1805, 2935, 3024, 3066, 3074, 3078, 3082, 3122, 3134, 3770
Zero-point energy: 429.1 kJ/mol
Entropy at 298.15 K (vibrations below 60 cm^-1 counted as 60): 480.1 J/(mol K)
Rotational constants (GHz): 0.956, 0.569, 0.433

**OB(O)CNc1cncs1, C4H7BN2O2S**

17
OB(O)CNc1cncs1
H -1.9229 0.6017 1.2275
H 1.3988 0.2142 -0.5107
B 0.3192 -1.9235 -1.4455
C -0.3128 -0.9528 -0.3818
O 1.5338 -1.5817 -1.9673
H 1.8940 -2.1789 -2.6235
C -1.0936 1.2784 1.3477
S 1.1786 2.4037 1.2864
O -0.4012 -3.0226 -1.8014
H -0.0168 -3.5706 -2.4860
H -0.7298 -1.5328 0.4449
H -0.0574 4.0711 2.6102
N -1.2650 2.4385 2.0718
H -1.1711 -0.4479 -0.8513
C -0.1668 3.1207 2.1133
C 0.1612 1.0801 0.8363
N 0.6518 0.0025 0.1294

Frequencies (harmonic, cm-1): 43, 56, 90, 133, 210, 270, 289, 420, 439, 461, 493, 525, 536, 591, 602, 612, 742, 764, 768, 805, 849, 870, 907, 951, 1025, 1115, 1136, 1215, 1245, 1262, 1286, 1342, 1404, 1436, 1484, 1488, 1525, 1574, 2954, 3053, 3232, 3241, 3608, 3876, 3879
Zero-point energy: 327.9 kJ/mol
Entropy at 298.15 K (vibrations below 60 cm^-1 counted as 60): 417.3 J/(mol K)
Rotational constants (GHz): 3.344, 0.505, 0.442

**COC(C=O)(CC(F)F)OC, C6H10F2O3**

21
COC(C=O)(CC(F)F)OC
H 0.7498 -0.2533 -2.2493
H -0.7167 1.6039 -1.9052
F -2.6748 1.2780 -1.9837
H 2.0004 -1.1021 1.4025
C 1.0648 -1.5793 1.6952
C -0.2436 0.9424 1.5446
O 1.0530 0.4841 -0.3202
O 0.0435 -1.3359 0.7329
C 1.4773 -0.2851 -1.4358
H -2.2105 -0.1585 0.1124
H 0.7623 -1.2258 2.6798
C -1.3464 0.0223 -0.5255
H 2.4058 0.1621 -1.7747
H -1.2907 -0.7828 -1.2566
H 0.3512 1.8667 1.4905
F -1.6891 2.3403 -0.3440
H 1.6481 -1.3235 -1.1566
O -0.9575 0.6789 2.4744
C -0.0909 -0.0058 0.3402
C -1.5368 1.3288 -1.2452
H 1.2008 -2.6555 1.7241

Frequencies (harmonic, cm-1): 50, 74, 94, 110, 113, 133, 164, 196, 234, 284, 298, 334, 347, 378, 450, 519, 562, 635, 675, 813, 862, 932, 968, 1040, 1091, 1112, 1146, 1156, 1180, 1185, 1190, 1208, 1227, 1249, 1306, 1332, 1392, 1404, 1446, 1471, 1477, 1484, 1505, 1508, 1521, 1530, 1796, 2988, 3032, 3040, 3081, 3106, 3113, 3116, 3140, 3157, 3158
Zero-point energy: 431.3 kJ/mol
Entropy at 298.15 K (vibrations below 60 cm^-1 counted as 60): 460.2 J/(mol K)
Rotational constants (GHz): 1.563, 0.824, 0.664